Tautomers (computed, isolated molecules, 298.15 K, ±0.4 to 1 kcal/mol)

| tautomer A | tautomer B | ΔH (A to B) (kcal/mol) | ΔG (A to B) (kcal/mol) |
| --- | --- | --- | --- |
| CC(=O)N=CC1CCC1 | C=C(O)N=CC1CCC1 | 15.4 | 16.3 |
| Nc1nc(=O)[nH]cc1Oc1ccccc1 | N=c1[nH]c(O)ncc1Oc1ccccc1 | 10.9 | 11.4 |
| Nc1nc(=O)[nH]cc1Oc1ccccc1 | Nc1nc(O)ncc1Oc1ccccc1 | -1.5 | -1.3 |
| Nc1nc(=O)[nH]cc1Oc1ccccc1 | N=c1[nH]c(=O)[nH]cc1Oc1ccccc1 | 1.1 | 1.3 |
| Nc1nc(=O)[nH]cc1Oc1ccccc1 | N=c1nc(O)[nH]cc1Oc1ccccc1 | 16.7 | 16.9 |
| O=S(=O)(c1nc(Oc2cc(Cl)ncc2Cl)c[nH]1)C1CNCNC1 | O=S(=O)(c1ncc(Oc2cc(Cl)ncc2Cl)[nH]1)C1CNCNC1 | 5.1 | 4.5 |
| C#CCc1ncccc1B(O)O | C#CC=C1NC=CC=C1B(O)O | 12.1 | 11.8 |
| COC(=O)c1ccc(O)nc1 | COC(=O)C1C=CC(=O)N=C1 | 28.8 | 28.1 |
| COC(=O)c1ccc(O)nc1 | COC(=O)c1ccc(=O)[nH]c1 | -0.2 | -0.3 |
| COC(=O)c1ccc(O)nc1 | COC(O)=C1C=CC(=O)N=C1 | 38.4 | 37.9 |
| CC(=O)OC=NC(=O)CCl | C=C(O)OC=NC(=O)CCl | 21.2 | 22.2 |
| CC(=O)OC=NC(=O)CCl | C=C(O)OC=NC(O)=CCl | 31.3 | 32.8 |
| CC(=O)OC=NC(=O)CCl | CC(=O)OC=NC(O)=CCl | 9.3 | 9.8 |